Bond dissociation enthalpies of CS(=O)(=O)c1cc2cccc([N+](=O)[O-])c2[nH]1 (computed, isolated molecules, 298.15 K, ±0.6 kcal/mol)

bond: radicals formed, bond dissociation enthalpy (kcal/mol)
C-S: [CH3] + O=[N+]([O-])c1cccc2cc([S](=O)=O)[nH]c12, 73.0
C-N: CS(=O)(=O)c1cc2ccc[c]c2[nH]1 + O=[N+][O-], 76.2
C-S: C[S](=O)=O + O=[N+]([O-])c1cccc2c[c][nH]c12, 87.2
N-H: CS(=O)(=O)C1=Cc2cccc([N+](=O)[O-])c2[N]1 + [H], 102.3
C-H: [CH2]S(=O)(=O)c1cc2cccc([N+](=O)[O-])c2[nH]1 + [H], 103.9
C-H: CS(=O)(=O)c1cc2[c]ccc([N+](=O)[O-])c2[nH]1 + [H], 114.0
C-H: CS(=O)(=O)c1cc2c[c]cc([N+](=O)[O-])c2[nH]1 + [H], 114.2
C-H: CS(=O)(=O)c1cc2cc[c]c([N+](=O)[O-])c2[nH]1 + [H], 115.9
C-H: CS(=O)(=O)c1[c]c2cccc([N+](=O)[O-])c2[nH]1 + [H], 121.7